## Reaction enthalpies from bond strengths (calculated, isolated molecules, 298.15 K, bond dissociation enthalpies in kcal/mol, ±0.5 kcal/mol)

C=CCCCCC=O + N (ammonia) → C=CCCN + CCC=O (propanal)
Broken: C-C in C=CCCCCC=O 89.2, N-H in N (ammonia) 107.2
Formed: C-N in C=CCCN 86.3, C-H in CCC=O (propanal) 101.7
ΔH = 196.4 - 188.0 = 8.4 kcal/mol

C=CCCCCCC + Br (hydrogen bromide) → CBr (bromomethane) + C=CCCCCC
Broken: C-C in C=CCCCCCC 89.4, Br-H in Br (hydrogen bromide) 87.2
Formed: C-Br in CBr (bromomethane) 70.2, C-H in C=CCCCCC 101.4
ΔH = 176.6 - 171.6 = 5.0 kcal/mol

C=CCCCCCC(C)=O + F (hydrogen fluoride) → C=CF + CCCCCC(C)=O
Broken: C-C in C=CCCCCCC(C)=O 100.3, F-H in F (hydrogen fluoride) 136.3
Formed: C-F in C=CF 124.1, C-H in CCCCCC(C)=O 101.4
ΔH = 236.6 - 225.5 = 11.1 kcal/mol

C=CCCCCCCO + Cl (hydrogen chloride) → C=CCCCCCl + CCO (ethanol)
Broken: C-C in C=CCCCCCCO 89.6, Cl-H in Cl (hydrogen chloride) 103.0
Formed: C-Cl in C=CCCCCCl 85.2, C-H in CCO (ethanol) 101.9
ΔH = 192.6 - 187.1 = 5.5 kcal/mol

C=CCCCCS + Br (hydrogen bromide) → C=CCCCBr + CS (methanethiol)
Broken: C-C in C=CCCCCS 83.2, Br-H in Br (hydrogen bromide) 87.2
Formed: C-Br in C=CCCCBr 72.0, C-H in CS (methanethiol) 94.8
ΔH = 170.4 - 166.8 = 3.6 kcal/mol

C=CCCCO + F (hydrogen fluoride) → OCCF + C=CC (propene)
Broken: C-C in C=CCCCO 75.3, F-H in F (hydrogen fluoride) 136.3
Formed: C-F in OCCF 113.8, C-H in C=CC (propene) 87.4
ΔH = 211.6 - 201.2 = 10.4 kcal/mol